Calculated positions (Å), relaxed molecules. Atoms in no particular order

17
C9H7Cl
H -0.47 -0.80 -2.26
C -0.95 0.61 -0.71
H 1.35 -1.87 -0.98
H -2.20 2.29 -1.20
C -2.06 1.26 -1.48
C 3.05 -1.75 2.11
C 2.16 -1.23 1.48
C 0.38 0.45 1.30
H 0.62 0.79 2.29
H -1.20 1.87 1.01
C 1.10 -0.61 0.74
H -1.89 1.19 -2.55
C 0.79 -1.05 -0.55
C -0.23 -0.45 -1.26
Cl -3.63 0.44 -1.17
C -0.64 1.05 0.57
H 3.83 -2.21 2.66

Bonds of each atom but hydrogen, with their lengths:
C2: C5 1.50, C14 1.39, C16 1.39
C5: C2 1.50, H4 1.08, H12 1.09, Cl15 1.80
C6: C7 1.21, H17 1.06
C7: C6 1.21, C11 1.43
C8: H9 1.07, C11 1.40, C16 1.39
C11: C7 1.43, C8 1.40, C13 1.40
C13: H3 1.08, C11 1.40, C14 1.38
C14: H1 1.09, C2 1.39, C13 1.38
Cl15: C5 1.80
C16: C2 1.39, C8 1.39, H10 1.09

Triple bond: C6#C7
Aromatic bonds: C2:C14, C2:C16, C8:C11, C8:C16, C11:C13, C13:C14

SMILES: C#Cc1ccc(CCl)cc1

Atoms in the order of the SMILES: C6, C7, C11, C13, C14, C2, C5, Cl15, C16, C8

---

19
C8H7NO3
C -1.33 -0.97 -3.85
N 1.97 0.76 -1.17
O 0.32 0.95 1.83
H 1.80 -0.37 -3.38
C 0.65 0.55 0.58
C 1.09 -0.87 -2.73
C 1.07 -0.15 -1.41
C -0.71 0.32 2.49
O -1.35 -0.57 2.02
C -0.23 -0.93 -3.35
H -0.66 -1.01 -0.24
H -2.29 -1.01 -4.30
O 1.71 1.22 0.12
H -1.66 0.42 4.38
H 1.45 -1.89 -2.58
C 0.18 -0.34 -0.32
H 0.05 0.94 4.38
H -1.18 2.00 3.70
C -0.89 0.96 3.83

Bonds of each atom but hydrogen, with their lengths:
C1: C10 1.21, H12 1.06
N2: C7 1.30, O13 1.39
O3: C5 1.35, C8 1.38
C5: O3 1.35, O13 1.34, C16 1.35
C6: H4 1.08, C7 1.50, C10 1.46, H15 1.09
C7: N2 1.30, C6 1.50, C16 1.42
C8: O3 1.38, O9 1.19, C19 1.50
O9: C8 1.19
C10: C1 1.21, C6 1.46
O13: N2 1.39, C5 1.34
C16: C5 1.35, C7 1.42, H11 1.08
C19: C8 1.50, H14 1.09, H17 1.09, H18 1.09

Double bond: C8=O9
Triple bond: C1#C10
Aromatic bonds: N2:C7, N2:O13, C5:O13, C5:C16, C7:C16

SMILES: C#CCc1cc(OC(C)=O)on1

Atoms in the order of the SMILES: C1, C10, C6, C7, C16, C5, O3, C8, C19, O9, O13, N2

---

12
C3H4O4S
C -1.19 -0.26 -0.84
C 0.91 0.29 0.35
O 1.92 0.54 -0.25
O 0.85 -0.48 1.46
H -1.05 0.99 0.87
H -2.82 -0.53 -1.70
H -0.37 1.68 -0.61
C -0.46 0.77 -0.02
O -2.41 0.18 -1.18
O -0.75 -1.34 -1.15
S 2.29 -1.19 2.01
H 3.07 -0.66 1.05

Bonds of each atom but hydrogen, with their lengths:
C1: C8 1.51, O9 1.34, O10 1.21
C2: O3 1.20, O4 1.35, C8 1.50
O3: C2 1.20
O4: C2 1.35, S11 1.70
C8: C1 1.51, C2 1.50, H5 1.09, H7 1.09
O9: C1 1.34, H6 0.97
O10: C1 1.21
S11: O4 1.70, H12 1.35

Double bonds: C1=O10, C2=O3

SMILES: O=C(O)CC(=O)OS

Atoms in the order of the SMILES: O10, C1, O9, C8, C2, O3, O4, S11